Tautomeric equilibria, computed (isolated molecules, 298.15 K, ±0.4 kcal/mol)

tautomer A: tautomer B, ΔH (A to B) (kcal/mol), ΔG (A to B) (kcal/mol), B at equilibrium (%)
- C=CC(C=O)C(=C)C: C=CC(=CO)C(=C)C, -0.1, 1.0, 15